Calculated tautomers (isolated molecules, 298.15 K, ±0.016 to 0.03 eV)

tautomer A                    tautomer B                    ΔH (A to B) (eV)  ΔG (A to B) (eV)
O=C(NCCO)OC=[N+]([O-])O       O=C(NCCO)OC[N+](=O)[O-]       -0.703            -0.725
O=[N+]([O-])COC(O)=NCCO       O=C(NCCO)OC[N+](=O)[O-]       -0.762            -0.805
[O-][N+](O)=COC(O)=NCCO       O=C(NCCO)OC[N+](=O)[O-]       -1.502            -1.574
N=C(C1CC1)C(O)NCF             NC(C(=O)NCF)C1CC1             -0.752            -0.769
NC(=C(O)NCF)C1CC1             NC(C(=O)NCF)C1CC1             -0.848            -0.870
NC(C(O)=NCF)C1CC1             NC(C(=O)NCF)C1CC1             -0.581            -0.588
NC(=C1CC1)C(O)NCF             NC(C(=O)NCF)C1CC1             -1.406            -1.413
C=C(O)N1CCN([N+](=O)[O-])CC1  CC(=O)N1CCN([N+](=O)[O-])CC1  -0.982            -0.997
O=C1C(=CO)CCC1C1CO1           O=CC1CCC(C2CO2)C1=O           0.092             0.083
O=CC1=C(O)C(C2CO2)CC1         O=CC1CCC(C2CO2)C1=O           0.016             0.012
O=CC1CCC(C2CO2)=C1O           O=CC1CCC(C2CO2)C1=O           -0.274            -0.258
OC=C1CCC(C2CO2)=C1O           O=CC1CCC(C2CO2)C1=O           -0.374            -0.367
COc1ncc(Cl)[nH]1              COc1nc(Cl)c[nH]1              -0.082            -0.078
CC(O)=NCCCCBr                 CC(=O)NCCCCBr                 -0.622            -0.595
C=C(O)NCCCCBr                 CC(=O)NCCCCBr                 -1.106            -1.135
C=CN(C)C=C(N)O                C=CN(C)CC(N)=O                -0.931            -0.919
C=CN(C)CC(=N)O                C=CN(C)CC(N)=O                -0.549            -0.545
S=C1C=Cc2cccc(Cc3ccccc3)c2C1  Sc1ccc2cccc(Cc3ccccc3)c2c1    -0.659            -0.663